# Reaction thermochemistry (calculated, gas phase, 298.15 K, ±2 kJ/mol)

reaction	type	ΔH (kJ/mol)
C=CCC(O)CBr + hydrogen bromide, Br = CC(Br)CC(O)CBr	addition of hydrogen bromide to the C=C bond	-76.7
C=CCC(O)CBr + bromine, BrBr = OC(CBr)CC(Br)CBr	addition of bromine to the C=C bond	-125.8
C=CCC(O)CBr + chlorine, ClCl = C=CCC(O)(Cl)CBr + hydrogen chloride, Cl	chlorination of a saturated carbon	-140.7
C=CCC(O)CBr + methane, C = ethylene, C=C + CCC(O)CBr	exchange of groups with methane	20.6
C=CCC(O)CBr + hydrogen chloride, Cl = CC(Cl)CC(O)CBr	addition of hydrogen chloride to the C=C bond	-76.7
C=CCC(O)CBr = C=CC=CCBr + water, O	loss of water	32.0
C=CCC(O)CBr + hydrogen chloride, Cl = OC(CBr)CCCCl	addition of hydrogen chloride to the C=C bond	-61.4
C=CCC(O)CBr = C=CCC=CBr + water, O	loss of water	57.1